Conformers (calculated, isolated molecules, atoms numbered as in the SMILES, hydrogens last, from a machine-learned potential, ±0.4 kJ/mol)

**N/C=C/[C@@H](C=O)c1ccc([N+](=O)[O-])cc1**

conformer	shape	ΔE (kJ/mol)
1	H16-N1-C2-C3 -17°; C2-C3-C4-C5 109°; C3-C4-C5-O6 114°; C3-C4-C7-C8 115°; C9-C10-N11-O12 179°	0.00
2	H16-N1-C2-C3 -151°; C2-C3-C4-C5 112°; C3-C4-C5-O6 -125°; C3-C4-C7-C8 15°; C9-C10-N11-O12 -179°	0.16
3	H16-N1-C2-C3 -148°; C2-C3-C4-C5 -138°; C3-C4-C5-O6 1°; C3-C4-C7-C8 -73°; C9-C10-N11-O12 180°	0.45
4	H16-N1-C2-C3 148°; C2-C3-C4-C5 126°; C3-C4-C5-O6 9°; C3-C4-C7-C8 -72°; C9-C10-N11-O12 179°	1.92
5	H16-N1-C2-C3 -149°; C2-C3-C4-C5 125°; C3-C4-C5-O6 12°; C3-C4-C7-C8 110°; C9-C10-N11-O12 -1°	2.79

**N/C=C\[C@@H](C=O)c1ccc([N+](=O)[O-])cc1**

conformer	shape	ΔE (kJ/mol)
1	H16-N1-C2-C3 -166°; C2-C3-C4-C5 70°; C3-C4-C5-O6 -96°; C3-C4-C7-C8 -50°; C9-C10-N11-O12 -1°; hydrogen bond N1-H···O6 2.10 Å	0.00
2	H16-N1-C2-C3 -30°; C2-C3-C4-C5 73°; C3-C4-C5-O6 -96°; C3-C4-C7-C8 31°; C9-C10-N11-O12 -179°; hydrogen bond N1-H···O6 2.14 Å	3.12
3	H16-N1-C2-C3 165°; C2-C3-C4-C5 -44°; C3-C4-C5-O6 9°; C3-C4-C7-C8 138°; C9-C10-N11-O12 180°; hydrogen bond N1-H···O6 1.99 Å	12.80

**C=C/C=C\NCC=C**

conformer	shape	ΔE (kJ/mol)
1	C1-C2-C3-C4 -179°; C3-C4-N5-C6 -154°; C4-N5-C6-C7 75°; N5-C6-C7-C8 -2°	0.00
2	C1-C2-C3-C4 179°; C3-C4-N5-C6 151°; C4-N5-C6-C7 168°; N5-C6-C7-C8 122°	1.77
3	C1-C2-C3-C4 178°; C3-C4-N5-C6 150°; C4-N5-C6-C7 -77°; N5-C6-C7-C8 -122°	2.04
4	C1-C2-C3-C4 179°; C3-C4-N5-C6 -153°; C4-N5-C6-C7 -68°; N5-C6-C7-C8 125°	3.14

**C=Cc1cc(OC)cc(S(C)(=O)=O)c1**

conformer	shape	ΔE (kJ/mol)
1	C1-C2-C3-C4 175°; C4-C5-O6-C7 -178°; C8-C9-S10-C11 90°	0.00
2	C1-C2-C3-C4 -14°; C4-C5-O6-C7 -179°; C8-C9-S10-C11 93°	0.96
3	C1-C2-C3-C4 -6°; C4-C5-O6-C7 -1°; C8-C9-S10-C11 91°	2.87
4	C1-C2-C3-C4 -165°; C4-C5-O6-C7 2°; C8-C9-S10-C11 -92°	3.49

**CSc1cccc(NCC(C)C)c1**

conformer	shape	ΔE (kJ/mol)
1	C1-S2-C3-C4 1°; C6-C7-N8-C9 -160°; C7-N8-C9-C10 63°; N8-C9-C10-C11 60°	0.00
2	C1-S2-C3-C4 0°; C6-C7-N8-C9 166°; C7-N8-C9-C10 88°; N8-C9-C10-C11 -173°	1.41
3	C1-S2-C3-C4 3°; C6-C7-N8-C9 -19°; C7-N8-C9-C10 93°; N8-C9-C10-C11 -171°	2.92
4	C1-S2-C3-C4 63°; C6-C7-N8-C9 21°; C7-N8-C9-C10 65°; N8-C9-C10-C11 61°	4.78
5	C1-S2-C3-C4 125°; C6-C7-N8-C9 165°; C7-N8-C9-C10 89°; N8-C9-C10-C11 -172°	5.53

**CN(C)C[Si](C)(C)[C@@H]1CCOCCCN1**

conformer	shape	ΔE (kJ/mol)
1	C1-N2-C4-Si5 -167°; N2-C4-Si5-C6 -73°; C4-Si5-C8-C9 68°; hydrogen bond N15-H···N2 2.24 Å	0.00
2	C1-N2-C4-Si5 -74°; N2-C4-Si5-C6 72°; C4-Si5-C8-C9 -173°; hydrogen bond N15-H···N2 2.26 Å	4.33
3	C1-N2-C4-Si5 72°; N2-C4-Si5-C6 162°; C4-Si5-C8-C9 62°	8.87
4	C1-N2-C4-Si5 -152°; N2-C4-Si5-C6 66°; C4-Si5-C8-C9 69°	12.23
5	C1-N2-C4-Si5 80°; N2-C4-Si5-C6 -63°; C4-Si5-C8-C9 -53°	12.40